Conformers, computed (isolated molecules, atoms numbered as in the SMILES, hydrogens last, machine-learned potential, ±0.004 eV):

C=C[C@@H](OC/C=C\[S@](C)=O)S(C)(=O)=O:

conformer: shape | relative energy (eV)
1: C1-C2-C3-O4 2°; C2-C3-O4-C5 -155°; C3-O4-C5-C6 60°; O4-C5-C6-C7 -150°; C6-C7-S8-C9 90° | 0.000
2: C1-C2-C3-O4 1°; C2-C3-O4-C5 -114°; C3-O4-C5-C6 -73°; O4-C5-C6-C7 130°; C6-C7-S8-C9 118° | 0.008
3: C1-C2-C3-O4 -1°; C2-C3-O4-C5 -167°; C3-O4-C5-C6 162°; O4-C5-C6-C7 107°; C6-C7-S8-C9 101° | 0.029
4: C1-C2-C3-O4 144°; C2-C3-O4-C5 -130°; C3-O4-C5-C6 69°; O4-C5-C6-C7 -113°; C6-C7-S8-C9 131° | 0.053
5: C1-C2-C3-O4 123°; C2-C3-O4-C5 -117°; C3-O4-C5-C6 -75°; O4-C5-C6-C7 120°; C6-C7-S8-C9 92° | 0.093

C=C[C@@H](OC/C=C/[S@@](C)=O)[S@](C)=O:

1: C1-C2-C3-O4 2°; C2-C3-O4-C5 -151°; C3-O4-C5-C6 177°; O4-C5-C6-C7 1°; C6-C7-S8-C9 -118° | 0.000
2: C1-C2-C3-O4 157°; C2-C3-O4-C5 -153°; C3-O4-C5-C6 178°; O4-C5-C6-C7 0°; C6-C7-S8-C9 -116° | 0.033
3: C1-C2-C3-O4 0°; C2-C3-O4-C5 -122°; C3-O4-C5-C6 -71°; O4-C5-C6-C7 119°; C6-C7-S8-C9 102° | 0.041
4: C1-C2-C3-O4 129°; C2-C3-O4-C5 -158°; C3-O4-C5-C6 81°; O4-C5-C6-C7 5°; C6-C7-S8-C9 -118° | 0.081

C=C[C@@H](OC/C=C/[S@](C)=O)[S@@](C)=O:

1: C1-C2-C3-O4 -2°; C2-C3-O4-C5 -93°; C3-O4-C5-C6 -81°; O4-C5-C6-C7 -4°; C6-C7-S8-C9 120° | 0.000
2: C1-C2-C3-O4 -19°; C2-C3-O4-C5 -169°; C3-O4-C5-C6 59°; O4-C5-C6-C7 -114°; C6-C7-S8-C9 119° | 0.018
3: C1-C2-C3-O4 -14°; C2-C3-O4-C5 -150°; C3-O4-C5-C6 -174°; O4-C5-C6-C7 124°; C6-C7-S8-C9 118° | 0.071
4: C1-C2-C3-O4 135°; C2-C3-O4-C5 -152°; C3-O4-C5-C6 -178°; O4-C5-C6-C7 121°; C6-C7-S8-C9 117° | 0.075

C=C[C@@H](OC/C=C/[S@](C)=O)[S@](C)=O:

1: C1-C2-C3-O4 -1°; C2-C3-O4-C5 -148°; C3-O4-C5-C6 81°; O4-C5-C6-C7 4°; C6-C7-S8-C9 118° | 0.000
2: C1-C2-C3-O4 -2°; C2-C3-O4-C5 -159°; C3-O4-C5-C6 -129°; O4-C5-C6-C7 113°; C6-C7-S8-C9 119° | 0.030
3: C1-C2-C3-O4 153°; C2-C3-O4-C5 -148°; C3-O4-C5-C6 79°; O4-C5-C6-C7 5°; C6-C7-S8-C9 118° | 0.033
4: C1-C2-C3-O4 160°; C2-C3-O4-C5 -151°; C3-O4-C5-C6 -168°; O4-C5-C6-C7 122°; C6-C7-S8-C9 119° | 0.085
5: C1-C2-C3-O4 -5°; C2-C3-O4-C5 -88°; C3-O4-C5-C6 175°; O4-C5-C6-C7 -2°; C6-C7-S8-C9 118° | 0.086

C=C[C@@H](OC/C=C/[S@@](C)=O)[Si](C)(C)C:

1: C1-C2-C3-O4 -15°; C2-C3-O4-C5 -80°; C3-O4-C5-C6 -74°; O4-C5-C6-C7 127°; C6-C7-S8-C9 -117° | 0.000
2: C1-C2-C3-O4 -10°; C2-C3-O4-C5 -138°; C3-O4-C5-C6 80°; O4-C5-C6-C7 3°; C6-C7-S8-C9 -119° | 0.020
3: C1-C2-C3-O4 134°; C2-C3-O4-C5 -70°; C3-O4-C5-C6 -81°; O4-C5-C6-C7 -8°; C6-C7-S8-C9 125° | 0.027
4: C1-C2-C3-O4 138°; C2-C3-O4-C5 -67°; C3-O4-C5-C6 178°; O4-C5-C6-C7 124°; C6-C7-S8-C9 -120° | 0.047
5: C1-C2-C3-O4 136°; C2-C3-O4-C5 -68°; C3-O4-C5-C6 -179°; O4-C5-C6-C7 1°; C6-C7-S8-C9 123° | 0.051

C=C[C@@H](OC/C=C/[S@](C)=O)[Si](C)(C)C:

1: C1-C2-C3-O4 -15°; C2-C3-O4-C5 -80°; C3-O4-C5-C6 -75°; O4-C5-C6-C7 122°; C6-C7-S8-C9 118° | 0.000
2: C1-C2-C3-O4 -10°; C2-C3-O4-C5 -137°; C3-O4-C5-C6 78°; O4-C5-C6-C7 6°; C6-C7-S8-C9 119° | 0.013
3: C1-C2-C3-O4 -16°; C2-C3-O4-C5 -78°; C3-O4-C5-C6 168°; O4-C5-C6-C7 122°; C6-C7-S8-C9 117° | 0.026
4: C1-C2-C3-O4 -15°; C2-C3-O4-C5 -98°; C3-O4-C5-C6 65°; O4-C5-C6-C7 -121°; C6-C7-S8-C9 120° | 0.065